A relaxed molecule, calculated positions (Å). Atoms in the order of the SMILES, hydrogens last

Positions:
C1 3.526 1.618 -1.273
O2 2.541 2.023 -0.322
C3 1.270 1.693 -0.619
C4 0.357 2.129 0.492
C5 0.505 1.192 1.699
C6 -0.439 1.549 2.756
N7 -1.207 1.851 3.565
N8 0.995 1.070 -1.689
C9 -0.394 0.703 -1.947
C10 -0.846 -0.450 -1.086
C11 -0.055 -1.600 -0.996
C12 -0.434 -2.659 -0.186
C13 -1.616 -2.554 0.533
N14 -2.022 -3.670 1.397
O15 -3.087 -3.572 1.987
O16 -1.268 -4.630 1.470
C17 -2.425 -1.433 0.465
C18 -2.028 -0.381 -0.353
H19 4.470 1.976 -0.878
H20 3.534 0.536 -1.375
H21 3.320 2.060 -2.244
H22 -0.677 2.129 0.157
H23 0.620 3.143 0.786
H24 0.313 0.160 1.403
H25 1.519 1.246 2.093
H26 -1.075 1.547 -1.811
H27 -0.456 0.415 -2.996
H28 0.867 -1.653 -1.558
H29 0.162 -3.555 -0.104
H30 -3.333 -1.390 1.047
H31 -2.644 0.507 -0.409

Bonds of each atom but hydrogen, with their lengths:
C1: O2 1.428, H19 1.084, H20 1.087, H21 1.087
O2: C1 1.428, C3 1.346
C3: O2 1.346, C4 1.503, N8 1.268
C4: C3 1.503, C5 1.535, H22 1.087, H23 1.088
C5: C4 1.535, C6 1.461, H24 1.091, H25 1.089
C6: C5 1.461, N7 1.156
N7: C6 1.156
N8: C3 1.268, C9 1.460
C9: N8 1.460, C10 1.508, H26 1.093, H27 1.090
C10: C9 1.508, C11 1.399, C18 1.393
C11: C10 1.399, C12 1.386, H28 1.081
C12: C11 1.386, C13 1.387, H29 1.079
C13: C12 1.387, N14 1.469, C17 1.384
N14: C13 1.469, O15 1.221, O16 1.223
O15: N14 1.221
O16: N14 1.223
C17: C13 1.384, C18 1.390, H30 1.079
C18: C10 1.393, C17 1.390, H31 1.082

Double bonds: C3=N8, N14=O15
Triple bond: C6#N7
Aromatic bonds: C10:C11, C10:C18, C11:C12, C12:C13, C13:C17, C17:C18

C3=N8 E: O2 and C9 on opposite sides

SMILES: CO/C(CCC#N)=N/Cc1ccc([N+](=O)[O-])cc1